# Geometry, calculated (gas phase, Å, at the energy minimum)

38
C16H16N2O3S
H 2.2898 0.1083 2.1299
C -1.0602 0.7251 2.4288
H 0.4140 -0.1641 -6.9766
C 1.3554 0.9760 3.8379
C -2.2552 0.0582 0.4311
H 0.6476 1.2527 -4.9008
C 0.1376 -0.2692 0.5485
C -0.0036 -2.1599 -3.4925
N 0.5951 0.2674 -5.1375
H -1.6895 1.3734 6.2858
C 0.2152 1.9856 5.8007
H 0.7583 -2.0342 -1.4655
C -2.2627 0.6000 1.6854
O -2.1641 -1.0807 -2.1020
C -1.0409 -0.3867 -0.1520
C 1.2574 -1.9452 -4.3170
O 1.2528 2.4435 6.2394
C 0.1388 1.3928 4.4288
N -0.9492 2.0095 6.5138
C -1.0411 1.2751 3.7320
H 1.0792 -0.5904 0.1214
H 1.1395 -2.2721 -5.3497
H -0.2081 -3.2145 -3.3126
C 1.3617 0.4314 2.5827
H -3.1888 0.9412 2.1294
S 1.2277 0.0510 -2.5613
H -1.9733 1.6316 4.1516
C 0.1955 -1.4253 -2.1740
C -1.1032 -0.9714 -1.5244
H 2.1045 -2.4789 -3.8839
O 1.1414 0.2018 -6.4696
C 0.1568 0.2893 1.8493
C 1.5328 -0.4512 -4.2749
H -0.8621 -1.7290 -4.0024
H -3.1631 -0.0438 -0.1449
H 2.2662 1.1066 4.4035
H 2.5657 -0.2056 -4.5296
H -0.8679 2.3016 7.4715

Structure: NC(=O)c1ccc2cc(C(=O)[C@H]3CC[C@@H](NO)S3)ccc2c1

19
C8H6N4O
H -1.2518 0.6908 -2.9637
C 0.4118 -0.0206 -1.0839
H -0.2670 0.3439 -4.3306
N -0.4361 0.2519 -3.3450
N -2.2108 -0.3394 1.4202
H -1.7300 -0.3196 -1.1144
H 2.5172 0.2052 -0.7461
O 1.7436 -0.2594 -3.0284
N -1.3151 -0.2092 3.5577
C -0.1086 -0.0618 3.0738
C -0.9611 -0.1844 0.8787
H 2.3141 0.2158 1.7393
H 0.6864 0.0441 3.8027
N -2.3725 -0.3494 2.6944
C 1.4439 0.1094 1.1061
C -0.8349 -0.1749 -0.5258
C 1.5578 0.1103 -0.2589
C 0.1669 -0.0383 1.6902
C 0.6463 -0.0145 -2.5664

Structure: NC(=O)c1ccc2cnnnc2c1

22
C9H6N4O3
N -1.7149 0.2024 1.6456
C -0.2004 -1.5154 2.3821
N 2.4850 -0.0455 -3.2058
C -1.2014 1.3345 -0.4018
N -2.2442 -0.8966 3.6705
C 0.2689 -0.4378 0.4330
H 2.3410 -0.9843 -2.8867
C 1.6272 0.9487 -2.8473
C 1.1025 -0.2558 -0.6926
O -3.2203 -0.1856 3.7726
H -0.5741 2.2418 -2.2352
H 0.0302 -2.2515 3.1361
H -2.0901 1.9325 -0.2634
N 0.6058 -1.3788 1.3579
C -0.3753 1.4963 -1.4796
O 1.5580 2.0034 -3.4471
O -1.9061 -1.7764 4.4535
C 0.7805 0.6889 -1.6363
H 2.9787 0.0846 -4.0708
C -1.3562 -0.7054 2.4930
H 1.9973 -0.8594 -0.7521
C -0.8922 0.3594 0.5745

Structure: NC(=O)c1ccc2nc([N+](=O)[O-])cnc2c1

16
C7H5BrClNO
H -1.9047 1.4655 2.0943
H -3.3364 -0.0970 0.8003
C 0.4390 0.2313 -0.0372
C -0.1359 0.9909 0.9821
C -2.2853 0.0049 0.5765
O 2.3761 1.5821 -0.0082
C -0.3786 -0.6393 -0.7685
C -1.4799 0.8759 1.2955
H 2.3046 -1.4305 -0.9117
N 2.6973 -0.5748 -0.5702
H 0.5071 1.6773 1.5123
Cl 0.2341 -1.5624 -2.0967
C -1.7374 -0.7430 -0.4567
H 3.6638 -0.3742 -0.7544
Br -2.8798 -1.8860 -1.4199
C 1.9159 0.4792 -0.2373

Structure: NC(=O)c1cccc(Br)c1Cl

38
C18H14N4O2
H 0.3975 -2.3578 -2.0770
C 0.7703 2.2722 -4.7590
C -0.4270 -1.7838 1.1808
O 0.5543 2.2922 -5.9562
H 1.5116 3.3361 -3.1530
C -2.0962 -2.5159 3.1704
N 1.2655 0.6016 2.2030
H 1.1970 -2.5249 2.3568
H -1.7497 1.9786 4.2051
H -2.2396 -1.1323 0.2291
C 0.5466 0.9902 -2.5819
C 0.1349 0.9612 1.5967
H 0.4952 1.8998 -2.0006
O 0.3862 -1.4596 0.1127
C 0.2870 -0.2062 -0.4304
H -2.7898 -2.7951 3.9520
C -0.9052 1.5981 3.6485
N -2.6309 -1.9435 2.0886
C 1.3176 0.7465 3.5323
C -0.9716 1.4829 2.2724
C -0.7352 -2.7600 3.3152
H 0.7555 -0.1582 -5.7497
C 0.1283 -2.3823 2.2968
H 1.2729 4.2207 -4.6080
N 1.0958 3.3968 -4.0623
C 0.6782 -0.1974 -4.6729
H 0.6063 -2.3338 -4.5443
H -1.8520 1.7676 1.7157
N 0.0996 0.8798 0.1970
C 0.6665 1.0063 -3.9651
C 0.4720 -1.4216 -2.6087
C 0.5894 -1.4034 -3.9955
H -0.3599 -3.2292 4.2129
C 0.2676 1.2245 4.3001
H 2.2512 0.4575 3.9980
H 0.3685 1.3075 5.3718
C 0.4431 -0.2230 -1.8991
C -1.8017 -1.5920 1.1075

Structure: NC(=O)c1cccc(/C(=N/c2ccccn2)Oc2cccnc2)c1

28
C14H11NO2
C -0.5109 0.4594 1.7667
H -2.1855 -1.9512 -2.3484
H 0.9382 0.9003 -1.7186
C 2.1534 -0.3017 1.5496
C -0.0385 1.4309 4.0654
O -2.2359 -0.6717 -0.1455
H -1.5522 0.7473 1.8114
C 1.7109 0.3567 2.6871
C -0.6476 -0.5430 -1.8807
C 0.7164 0.1923 -3.7311
H 2.3820 0.5894 3.5012
C -0.0642 -0.1760 0.6073
H -1.5797 -2.0812 -4.7560
N -1.3759 1.4843 4.3175
C -1.3674 -1.3684 -2.7468
H -1.6438 1.8510 5.2129
C -1.0733 -0.4788 -0.4525
H 1.5143 0.8111 -4.1159
H -2.0129 0.8658 3.8531
O 0.7817 1.9358 4.8086
H 3.1856 -0.6118 1.4721
C 1.2711 -0.5625 0.5051
C 0.3716 0.7333 2.8044
H 1.6170 -1.0798 -0.3787
C -1.0301 -1.4305 -4.0910
H 0.2693 -0.6918 -5.6334
C 0.3949 0.2393 -2.3792
C 0.0117 -0.6486 -4.5846

Structure: NC(=O)c1cccc(C(=O)c2ccccc2)c1